**Electron affinities of radicals (computed, gas phase, 298.15 K, from a machine-learned potential, ±0.5 kcal/mol)**

radical	anion	electron affinity (kcal/mol)
CN(C)C=COCC[O]	CN(C)C=COCC[O-]	49.2